# Calculated enthalpies of isomers (gas phase, 298.15 K, ±1.5 kJ/mol)

## C8H17N

| isomer | relative enthalpy (kJ/mol) |
| --- | --- |
| C=CC[C@@H](CN)CCC | 18 |
| C=C(C)C[C@@H](CC)CN | 2 |
| C=C(C)[C@@H](CN)CCC | 0 |
| C=CCC[C@@H](CC)CN | 19 |
| C[C@@H](CN)CC1CCC1 | 31 |

## C9H13N4O5PS

| isomer | relative enthalpy (kJ/mol) |
| --- | --- |
| CP(C)O[C@@H](C(=O)OC/C=N\O)/C(=N\O)c1cnns1 | 21 |
| CP(C)O[C@@H](C(=O)OC/C=N/O)/C(=N\O)c1cnns1 | 13 |
| CP(C)O[C@@H](C(=O)OC/C=N\O)/C(=N/O)c1cnns1 | 8 |
| CP(C)O[C@@H](C(=O)OC/C=N/O)/C(=N/O)c1cnns1 | 0 |

## C4H7NO2S

| isomer | relative enthalpy (kJ/mol) |
| --- | --- |
| CS(=O)(=O)CCC#N | 79 |
| CS[C@@H]1N[C@H]1C(=O)O | 89 |
| N=C(CS)CC(=O)O | 0 |
| NCC(=O)CC(=O)S | 42 |
| O=C1C[C@@H](O)CN1S | 48 |
| O=C(O)N(S)C1CC1 | 101 |
| CSC[C@@H](C=O)N=O | 305 |
| C/N=C(\S)CC(=O)O | 10 |